Conformers (computed, isolated molecules, atoms numbered as in the SMILES, hydrogens last, machine-learned potential, ±0.1 kcal/mol)

O=C(O)c1ccc2ccc(F)nc2c1

conformer: shape, relative energy (kcal/mol)
1: O1-C2-O3-H15 0°; O1-C2-C4-C5 0°, 0.00
2: O1-C2-O3-H15 0°; O1-C2-C4-C5 -180°, 0.50
3: O1-C2-O3-H15 -173°; O1-C2-C4-C5 18°, 5.68
4: O1-C2-O3-H15 172°; O1-C2-C4-C5 156°, 6.99

OB(O)[C@@H](Br)CCOc1ccccc1

1: H15-O1-B2-O3 -4°; O1-B2-O3-H16 -180°; O1-B2-C4-Br5 175°; B2-C4-C6-C7 -65°; C4-C6-C7-O8 51°, 0.00
2: H15-O1-B2-O3 180°; O1-B2-O3-H16 -7°; O1-B2-C4-Br5 0°; B2-C4-C6-C7 -62°; C4-C6-C7-O8 52°, 0.97
3: H15-O1-B2-O3 -6°; O1-B2-O3-H16 -173°; O1-B2-C4-Br5 141°; B2-C4-C6-C7 46°; C4-C6-C7-O8 -71°, 2.06
4: H15-O1-B2-O3 179°; O1-B2-O3-H16 177°; O1-B2-C4-Br5 -167°; B2-C4-C6-C7 90°; C4-C6-C7-O8 -66°, 2.94
5: H15-O1-B2-O3 -174°; O1-B2-O3-H16 -178°; O1-B2-C4-Br5 -63°; B2-C4-C6-C7 65°; C4-C6-C7-O8 -59°, 6.46

C[Si](C)(C)[C@@]1(Nc2ccccc2)CCCCCS1

1: C1-Si2-C5-N6 179°; Si2-C5-N6-C7 -176°; C5-N6-C7-C8 94°, 0.00
2: C1-Si2-C5-N6 45°; Si2-C5-N6-C7 61°; C5-N6-C7-C8 -119°, 0.67
3: C1-Si2-C5-N6 -155°; Si2-C5-N6-C7 -46°; C5-N6-C7-C8 145°, 0.76
4: C1-Si2-C5-N6 -63°; Si2-C5-N6-C7 53°; C5-N6-C7-C8 -124°, 1.68
5: C1-Si2-C5-N6 177°; Si2-C5-N6-C7 50°; C5-N6-C7-C8 52°, 2.37

COC(=O)CS(=O)(=O)NC[N+](=O)[O-]

1: C1-O2-C3-O4 1°; O2-C3-C5-S6 -147°; C3-C5-S6-O7 171°; C5-S6-N9-C10 73°; S6-N9-C10-N11 -95°, 0.00
2: C1-O2-C3-O4 -2°; O2-C3-C5-S6 -116°; C3-C5-S6-O7 175°; C5-S6-N9-C10 103°; S6-N9-C10-N11 78°, 1.38
3: C1-O2-C3-O4 0°; O2-C3-C5-S6 -139°; C3-C5-S6-O7 47°; C5-S6-N9-C10 106°; S6-N9-C10-N11 80°, 1.38
4: C1-O2-C3-O4 0°; O2-C3-C5-S6 145°; C3-C5-S6-O7 -180°; C5-S6-N9-C10 -107°; S6-N9-C10-N11 -80°, 1.41

C[C@@H](O[C@@](C)(F)c1nnon1)[C@@H](Cl)C(F)(F)F

1: C1-C2-O3-C4 -137°; C2-O3-C4-C5 -172°; O3-C4-C7-N8 -172°; C1-C2-C12-Cl13 -53°; C2-C12-C14-F15 52°, 0.00
2: C1-C2-O3-C4 -132°; C2-O3-C4-C5 -178°; O3-C4-C7-N8 61°; C1-C2-C12-Cl13 -55°; C2-C12-C14-F15 -68°, 0.01
3: C1-C2-O3-C4 -108°; C2-O3-C4-C5 -175°; O3-C4-C7-N8 75°; C1-C2-C12-Cl13 56°; C2-C12-C14-F15 -55°, 1.37
4: C1-C2-O3-C4 -106°; C2-O3-C4-C5 -177°; O3-C4-C7-N8 -78°; C1-C2-C12-Cl13 169°; C2-C12-C14-F15 -64°, 2.90

C[C@@H](O[C@@](C)(F)c1nnon1)[C@H](Cl)C(F)(F)F

1: C1-C2-O3-C4 -133°; C2-O3-C4-C5 -179°; O3-C4-C7-N8 52°; C1-C2-C12-Cl13 74°; C2-C12-C14-F15 -172°, 0.00
2: C1-C2-O3-C4 -108°; C2-O3-C4-C5 -177°; O3-C4-C7-N8 75°; C1-C2-C12-Cl13 -64°; C2-C12-C14-F15 -54°, 0.23
3: C1-C2-O3-C4 -108°; C2-O3-C4-C5 -176°; O3-C4-C7-N8 -78°; C1-C2-C12-Cl13 -64°; C2-C12-C14-F15 -53°, 0.30
4: C1-C2-O3-C4 -105°; C2-O3-C4-C5 -178°; O3-C4-C7-N8 77°; C1-C2-C12-Cl13 175°; C2-C12-C14-F15 170°, 1.27